Electron affinities of radicals, calculated (gas phase, 298.15 K, machine-learned potential, ±0.5 kcal/mol)

| radical | anion | electron affinity (kcal/mol) |
| --- | --- | --- |
| [CH2]C(=O)COB(O)O | [CH2-]C(=O)COB(O)O | 63.1 |
| CC(=O)[CH]OB(O)O | CC(=O)[CH-]OB(O)O | 51.7 |
| CC(=O)COB([O])O | CC(=O)COB([O-])O | 85.8 |
| [CH2]C(=O)NCOB(O)O | [CH2-]C(=O)NCOB(O)O | 54.1 |
| CC(=O)[N]COB(O)O | CC(=O)[N-]COB(O)O | 80.9 |
| CC(=O)NCOB([O])O | CC(=O)NCOB([O-])O | 86.3 |
| CCCOB([O])O | CCCOB([O-])O | 75.5 |
| COB([O])O | COB([O-])O | 72.5 |